Calculated positions (Å), displacements from the relaxed shape (Å), forces (eV/Å, ±0.009) and work on the way back, half of force times distance (eV), distorted molecules. Atoms in the order of the SMILES, hydrogens last

# C=C[C@H](COC(F)(F)F)C(=O)O

atom x y z dx dy dz Fx Fy Fz work
C1 1.90 -1.59 1.76 -0.03 -0.04 0.03 1.77 0.89 -1.99 0.07
C2 0.71 -1.19 1.34 0.00 -0.01 -0.03 -1.63 -0.92 3.46 0.05
C3 0.38 -0.60 0.07 -0.01 -0.04 0.03 -0.30 2.84 -2.19 0.09
C4 -0.16 0.90 0.29 -0.03 0.05 0.06 0.75 -3.64 -4.38 0.23
O5 -0.34 1.34 -1.12 0.02 -0.04 -0.04 -0.90 1.48 1.72 0.07
C6 -0.97 2.60 -1.13 -0.01 0.02 -0.02 0.75 -3.04 2.29 0.06
F7 -0.28 3.50 -0.46 -0.03 -0.02 0.00 0.74 0.62 0.15 0.02
F8 -2.15 2.54 -0.51 0.02 -0.03 0.05 -0.48 0.00 -0.28 0.01
F9 -1.09 2.93 -2.34 -0.01 -0.03 0.03 -0.54 1.12 -2.69 0.05
C10 -0.78 -1.36 -0.62 -0.09 0.03 0.01 11.50 -0.85 -3.62 0.55
O11 -1.82 -1.43 -0.28 0.02 -0.02 0.01 -9.85 -0.43 2.85 0.08
O12 -0.20 -2.17 -1.69 0.00 -0.03 -0.05 0.82 2.78 2.20 0.10
H13 2.07 -1.99 2.72 -0.05 -0.01 0.01 0.15 -0.22 0.61 0.00
H14 2.77 -1.38 1.07 -0.01 0.05 0.00 -0.93 -0.69 1.02 0.01
H15 -0.12 -1.26 2.13 0.01 0.05 0.08 0.93 -0.02 -1.53 0.06
H16 1.27 -0.53 -0.61 0.00 0.01 -0.02 -0.98 -0.21 0.70 0.01
H17 0.56 1.49 0.69 -0.05 0.03 -0.06 2.14 1.71 1.58 0.08
H18 -1.05 0.85 0.80 0.02 0.01 0.01 -2.03 0.19 1.07 0.01
H19 -0.91 -2.71 -1.93 0.03 -0.06 0.06 -1.91 -1.62 -0.96 0.01

Sum of the work: 1.56 eV. Energy above the relaxed shape: 1.54 eV

# CP(C)[C@@H]1C=C[C@@H](c2cccs2)C=C1

atom x y z dx dy dz Fx Fy Fz work
C1 0.32 -3.61 -1.96 0.00 0.03 0.02 -0.10 -0.96 -0.32 0.02
P2 1.09 -2.03 -2.31 0.01 -0.03 0.01 -0.21 0.96 -0.39 0.02
C3 2.23 -1.89 -0.90 -0.01 0.02 0.00 1.08 -0.61 -0.26 0.01
C4 -0.32 -0.88 -1.75 -0.03 -0.03 -0.03 2.41 0.82 1.86 0.08
C5 0.24 0.52 -1.81 0.00 -0.02 -0.02 0.30 1.65 1.87 0.04
C6 0.46 1.33 -0.71 -0.01 0.03 0.01 -0.12 -1.64 -1.63 0.03
C7 0.18 0.84 0.68 0.02 -0.02 -0.01 -2.31 1.43 0.07 0.04
C8 -0.60 1.94 1.45 -0.02 0.01 0.01 0.89 -0.78 0.06 0.01
C9 -0.22 2.55 2.62 0.00 -0.01 0.01 -0.68 0.31 -0.74 0.01
C10 -1.19 3.52 3.02 -0.02 0.00 -0.03 1.36 0.98 2.63 0.05
C11 -2.24 3.63 2.19 0.00 0.02 -0.01 -0.55 -0.41 -0.79 0.00
S12 -2.11 2.53 0.88 -0.01 0.00 0.00 0.15 -0.11 -0.12 0.00
C13 -0.64 -0.44 0.72 -0.04 0.00 0.01 1.25 0.59 -0.97 0.03
C14 -0.82 -1.18 -0.37 0.00 0.01 0.00 -0.68 -0.72 -0.29 0.00
H15 0.08 -3.78 -0.91 0.02 0.00 0.02 -0.10 -0.04 -0.04 0.00
H16 1.01 -4.39 -2.30 -0.01 0.02 -0.02 0.12 -0.07 0.24 0.00
H17 -0.56 -3.76 -2.60 0.02 0.00 -0.01 -0.06 0.23 0.29 0.00
H18 1.73 -2.05 0.04 0.00 0.00 -0.01 -0.36 0.07 0.66 0.00
H19 2.78 -0.95 -0.89 0.04 -0.01 0.01 -0.22 -0.07 -0.05 0.00
H20 2.99 -2.71 -0.99 0.00 -0.03 0.04 -0.44 0.50 -0.07 0.01
H21 -1.05 -1.02 -2.47 0.02 -0.03 0.01 -1.52 -0.23 -1.35 0.02
H22 0.53 0.92 -2.75 0.04 -0.01 0.03 -0.04 0.02 -0.60 0.01
H23 0.89 2.35 -0.82 0.01 0.05 0.01 -0.32 -0.88 0.00 0.02
H24 1.08 0.75 1.23 -0.02 0.02 0.00 1.07 -0.33 0.58 0.01
H25 0.72 2.35 3.12 0.02 0.02 0.00 -0.07 -0.05 0.07 0.00
H26 -1.08 4.15 3.96 -0.02 0.03 0.02 -0.20 -0.96 -1.48 0.03
H27 -3.11 4.23 2.27 -0.01 -0.02 -0.02 -0.35 0.41 0.14 0.00
H28 -1.03 -0.74 1.67 -0.02 0.00 0.00 -0.27 -0.17 0.56 0.00
H29 -1.40 -2.09 -0.29 0.00 0.00 -0.02 -0.04 0.06 0.09 0.00

Sum of the work: 0.45 eV. Energy above the relaxed shape: 0.46 eV